Bond strengths (computed, gas phase, 298.15 K, from a machine-learned potential, ±0.5 kcal/mol)

CC(C)(C)c1cncc(S)c1:

bond	radicals formed	bond dissociation enthalpy (kcal/mol)
C-C	[CH3] + C[C](C)c1cncc(S)c1	76.0
C-C	C[C](C)C + Sc1c[c]cnc1	99.3
C-S	CC(C)(C)c1c[c]cnc1 + [SH]	87.7
C-H	[CH2]C(C)(C)c1cncc(S)c1 + [H]	102.1
C-H	CC(C)(C)c1[c]ncc(S)c1 + [H]	106.7
C-H	CC(C)(C)c1cn[c]c(S)c1 + [H]	107.0
S-H	CC(C)(C)c1cncc([S])c1 + [H]	80.3
C-H	CC(C)(C)c1[c]c(S)cnc1 + [H]	111.3

CC(C)(C)c1cncc([N+](=O)[O-])c1:

bond	radicals formed	bond dissociation enthalpy (kcal/mol)
C-C	[CH3] + C[C](C)c1cncc([N+](=O)[O-])c1	76.0
C-C	C[C](C)C + O=[N+]([O-])c1c[c]cnc1	100.7
C-H	[CH2]C(C)(C)c1cncc([N+](=O)[O-])c1 + [H]	102.2
C-H	CC(C)(C)c1[c]ncc([N+](=O)[O-])c1 + [H]	106.4
C-H	CC(C)(C)c1cn[c]c([N+](=O)[O-])c1 + [H]	109.3
C-H	CC(C)(C)c1[c]c([N+](=O)[O-])cnc1 + [H]	113.9
C-N	CC(C)(C)c1c[c]cnc1 + O=[N+][O-]	72.3

CC(C)c1cncc(Br)c1:

bond	radicals formed	bond dissociation enthalpy (kcal/mol)
C-C	[CH3] + C[CH]c1cncc(Br)c1	76.7
C-C	C[CH]C + Brc1c[c]cnc1	101.9
C-Br	CC(C)c1c[c]cnc1 + [Br]	81.9
C-H	[CH2]C(C)c1cncc(Br)c1 + [H]	101.7
C-H	C[C](C)c1cncc(Br)c1 + [H]	87.0
C-H	CC(C)c1[c]ncc(Br)c1 + [H]	107.2
C-H	CC(C)c1cn[c]c(Br)c1 + [H]	108.6
C-H	CC(C)c1[c]c(Br)cnc1 + [H]	112.7

CC(C)c1cncc(C#N)c1:

bond	radicals formed	bond dissociation enthalpy (kcal/mol)
C-C	[CH3] + C[CH]c1cncc(C#N)c1	77.1
C-C	C[CH]C + N#Cc1c[c]cnc1	102.8
C-C	CC(C)c1c[c]cnc1 + [C]#N	133.0
C-H	[CH2]C(C)c1cncc(C#N)c1 + [H]	101.8
C-H	C[C](C)c1cncc(C#N)c1 + [H]	86.9
C-H	CC(C)c1[c]ncc(C#N)c1 + [H]	107.0
C-H	CC(C)c1cn[c]c(C#N)c1 + [H]	108.7
C-H	CC(C)c1[c]c(C#N)cnc1 + [H]	113.2

CC(C)c1cncc(C(C)(C)C)c1:

bond	radicals formed	bond dissociation enthalpy (kcal/mol)
C-C	[CH3] + C[CH]c1cncc(C(C)(C)C)c1	76.7
C-C	C[CH]C + CC(C)(C)c1c[c]cnc1	101.3
C-C	CC(C)c1c[c]cnc1 + C[C](C)C	98.8
C-C	C[C](C)c1cncc(C(C)C)c1 + [CH3]	76.2
C-H	[CH2]C(C)c1cncc(C(C)(C)C)c1 + [H]	101.6
C-H	C[C](C)c1cncc(C(C)(C)C)c1 + [H]	87.3
C-H	CC(C)c1[c]ncc(C(C)(C)C)c1 + [H]	106.3
C-H	CC(C)c1cn[c]c(C(C)(C)C)c1 + [H]	105.4
C-H	[CH2]C(C)(C)c1cncc(C(C)C)c1 + [H]	102.1
C-H	CC(C)c1[c]c(C(C)(C)C)cnc1 + [H]	110.0

CC(C)c1cncc(C(F)(F)F)c1:

bond	radicals formed	bond dissociation enthalpy (kcal/mol)
C-C	[CH3] + C[CH]c1cncc(C(F)(F)F)c1	77.1
C-C	C[CH]C + FC(F)(F)c1c[c]cnc1	102.7
C-C	CC(C)c1c[c]cnc1 + F[C](F)F	109.8
C-F	CC(C)c1cncc([C](F)F)c1 + [F]	119.4
C-H	[CH2]C(C)c1cncc(C(F)(F)F)c1 + [H]	101.8
C-H	C[C](C)c1cncc(C(F)(F)F)c1 + [H]	86.9
C-H	CC(C)c1[c]ncc(C(F)(F)F)c1 + [H]	106.7
C-H	CC(C)c1cn[c]c(C(F)(F)F)c1 + [H]	108.1
C-H	CC(C)c1[c]c(C(F)(F)F)cnc1 + [H]	112.9

CC(C)c1cncc(C(N)=O)c1:

bond	radicals formed	bond dissociation enthalpy (kcal/mol)
C-C	[CH3] + C[CH]c1cncc(C(N)=O)c1	77.5
C-C	C[CH]C + NC(=O)c1c[c]cnc1	102.2
C-C	CC(C)c1c[c]cnc1 + N[C]=O	100.7
C-N	CC(C)c1cncc([C]=O)c1 + [NH2]	98.7
C-H	[CH2]C(C)c1cncc(C(N)=O)c1 + [H]	101.9
C-H	C[C](C)c1cncc(C(N)=O)c1 + [H]	87.1
C-H	CC(C)c1[c]ncc(C(N)=O)c1 + [H]	106.8
C-H	CC(C)c1cn[c]c(C(N)=O)c1 + [H]	104.7
N-H	CC(C)c1cncc(C([NH])=O)c1 + [H]	111.1
C-H	CC(C)c1[c]c(C(N)=O)cnc1 + [H]	110.5

CC(C)c1cncc(C=O)c1:

bond	radicals formed	bond dissociation enthalpy (kcal/mol)
C-C	[CH3] + C[CH]c1cncc(C=O)c1	77.5
C-C	C[CH]C + O=Cc1c[c]cnc1	102.3
C-C	CC(C)c1c[c]cnc1 + [CH]=O	98.8
C-H	[CH2]C(C)c1cncc(C=O)c1 + [H]	101.9
C-H	C[C](C)c1cncc(C=O)c1 + [H]	87.0
C-H	CC(C)c1[c]ncc(C=O)c1 + [H]	106.6
C-H	CC(C)c1cn[c]c(C=O)c1 + [H]	107.4
C-H	CC(C)c1cncc([C]=O)c1 + [H]	91.2
C-H	CC(C)c1[c]c(C=O)cnc1 + [H]	112.7